Calculated positions (Å), relaxed molecules. Atoms in no particular order

H1: at (-2.514, -2.625, 0.316)
C2: at (1.089, 1.499, -0.554)
C3: at (0.826, 3.211, 1.082)
H4: at (-1.123, -1.993, 1.170)
H5: at (-2.582, -0.523, -1.137)
H6: at (2.905, 1.660, -1.679)
C7: at (2.297, 2.087, -0.892)
H8: at (0.327, -4.563, -1.180)
C9: at (-0.322, -4.144, -0.418)
N10: at (2.790, 3.184, -0.304)
H11: at (2.454, 4.610, 1.137)
H12: at (0.186, -4.156, 0.547)
H13: at (0.276, 3.696, 1.876)
C14: at (-0.970, 1.509, 0.887)
O15: at (-0.273, -2.188, -1.777)
C16: at (-1.615, -2.015, 0.195)
H17: at (-1.490, 2.014, 1.693)
C18: at (0.321, 2.070, 0.463)
H19: at (-1.220, -4.753, -0.316)
C20: at (2.050, 3.723, 0.666)
C21: at (-1.506, 0.445, 0.333)
C22: at (-1.961, -0.627, -0.255)
C23: at (-0.691, -2.729, -0.780)
H24: at (0.747, 0.613, -1.073)

Bonds of each atom but hydrogen, with their lengths:
C2: C7 1.385, C18 1.396, H24 1.082
C3: H13 1.081, C18 1.393, C20 1.390
C7: C2 1.385, H6 1.082, N10 1.339
C9: H8 1.085, H12 1.091, H19 1.090, C23 1.506
N10: C7 1.339, C20 1.334
C14: H17 1.084, C18 1.470, C21 1.314
O15: C23 1.209
C16: H1 1.093, H4 1.092, C22 1.500, C23 1.521
C18: C2 1.396, C3 1.393, C14 1.470
C20: C3 1.390, N10 1.334, H11 1.083
C21: C14 1.314, C22 1.305
C22: H5 1.084, C16 1.500, C21 1.305
C23: C9 1.506, O15 1.209, C16 1.521

Double bonds: C14=C21, O15=C23, C21=C22
Aromatic bonds: C2:C7, C2:C18, C3:C18, C3:C20, C7:N10, N10:C20

SMILES: CC(=O)CC=C=Cc1ccncc1

Atoms in the order of the SMILES: C9, C23, O15, C16, C22, C21, C14, C18, C2, C7, N10, C20, C3

---

H1: at (0.814, 0.150, -3.723)
C2: at (-1.804, 0.258, 2.494)
H3: at (-2.596, 0.945, 2.781)
O4: at (1.633, -1.431, -2.799)
H5: at (0.602, -0.730, 1.768)
H6: at (-1.118, 0.141, 3.331)
H7: at (-2.238, -0.701, 2.226)
S8: at (-0.956, 0.995, 1.086)
C9: at (1.071, -0.365, -2.779)
H10: at (-0.391, 0.609, -1.595)
C11: at (0.991, -0.355, -0.268)
C12: at (0.329, -0.174, 0.880)
C13: at (0.677, 0.375, -1.530)
H14: at (1.182, 1.349, -1.574)
H15: at (1.802, -1.069, -0.296)

Bonds of each atom but hydrogen, with their lengths:
C2: H3 1.087, H6 1.089, H7 1.086, S8 1.801
O4: C9 1.205
S8: C2 1.801, C12 1.749
C9: H1 1.106, O4 1.205, C13 1.504
C11: C12 1.338, C13 1.491, H15 1.081
C12: H5 1.083, S8 1.749, C11 1.338
C13: C9 1.504, H10 1.095, C11 1.491, H14 1.098

Double bonds: O4=C9, C11=C12

SMILES: CS/C=C\CC=O

Atoms in the order of the SMILES: C2, S8, C12, C11, C13, C9, O4